Calculated enthalpies of homolysis (gas phase, 298.15 K, from a machine-learned potential, ±0.5 kcal/mol)

COP(=O)(CC(=O)NCc1ccccc1)OC

bond: radicals formed, enthalpy of homolysis (kcal/mol)
C-H: COP(=O)(CC(=O)N[CH]c1ccccc1)OC + [H], 84.3
C-N: COP(=O)(CC([NH])=O)OC + [CH2]c1ccccc1, 87.9
C-C: [CH2]P(=O)(OC)OC + O=[C]NCc1ccccc1, 93.1
C-P: CO[P](=O)OC + [CH2]C(=O)NCc1ccccc1, 93.1
C-O: [CH3] + COP([O])(=O)CC(=O)NCc1ccccc1, 94.5
C-C: [CH2]NC(=O)CP(=O)(OC)OC + [c]1ccccc1, 97.5
C-H: COP(=O)([CH]C(=O)NCc1ccccc1)OC + [H], 98.3
C-H: [CH2]OP(=O)(CC(=O)NCc1ccccc1)OC + [H], 100.3
C-N: COP(=O)(C[C]=O)OC + [NH]Cc1ccccc1, 103.9
O-P: C[O] + CO[P](=O)CC(=O)NCc1ccccc1, 110.8
N-H: COP(=O)(CC(=O)[N]Cc1ccccc1)OC + [H], 112.0
C-H: COP(=O)(CC(=O)NCc1c[c]ccc1)OC + [H], 112.6
C-H: COP(=O)(CC(=O)NCc1[c]cccc1)OC + [H], 112.7
C-H: COP(=O)(CC(=O)NCc1cc[c]cc1)OC + [H], 112.8

N#CCC(=O)CC(N)=O

C-C: [CH2]C#N + NC(=O)C[C]=O, 75.5
C-C: [CH2]C(=O)CC#N + N[C]=O, 81.0
C-C: N#CC[C]=O + [CH2]C(N)=O, 83.2
C-H: N#C[CH]C(=O)CC(N)=O + [H], 90.8
C-H: N#CCC(=O)[CH]C(N)=O + [H], 94.0
C-N: N#CCC(=O)C[C]=O + [NH2], 100.6
C-C: [C]#N + [CH2]C(=O)CC(N)=O, 111.6
N-H: N#CCC(=O)CC([NH])=O + [H], 113.6

COC(=O)C1C=CCCC1c1ccc(Cl)cc1

C-C: CO[C]=O + Clc1ccc(C2[CH]C=CCC2)cc1, 77.6
C-H: COC(=O)[C]1C=CCCC1c1ccc(Cl)cc1 + [H], 78.6
C-H: COC(=O)C1C=C[CH]CC1c1ccc(Cl)cc1 + [H], 84.3
C-O: [CH3] + [O]C(=O)C1C=CCCC1c1ccc(Cl)cc1, 88.2
C-H: COC(=O)C1C=CCC[C]1c1ccc(Cl)cc1 + [H], 88.9
C-Cl: COC(=O)C1C=CCCC1c1cc[c]cc1 + [Cl], 97.3
C-H: COC(=O)C1C=CC[CH]C1c1ccc(Cl)cc1 + [H], 98.9
C-H: [CH2]OC(=O)C1C=CCCC1c1ccc(Cl)cc1 + [H], 99.6
C-O: C[O] + O=[C]C1C=CCCC1c1ccc(Cl)cc1, 100.9
C-C: COC(=O)C1[CH]CCC=C1 + Clc1cc[c]cc1, 104.2
C-H: COC(=O)C1C=[C]CCC1c1ccc(Cl)cc1 + [H], 109.6
C-H: COC(=O)C1[C]=CCCC1c1ccc(Cl)cc1 + [H], 110.4
C-H: COC(=O)C1C=CCCC1c1[c]cc(Cl)cc1 + [H], 112.0
C-H: COC(=O)C1C=CCCC1c1c[c]c(Cl)cc1 + [H], 114.2

O=[N+]([O-])c1ccc(B(O)O)[nH]1

C-N: O=[N+][O-] + OB(O)c1cc[c][nH]1, 79.7
N-H: O=[N+]([O-])C1=CC=C(B(O)O)[N]1 + [H], 100.3
O-H: [O]B(O)c1ccc([N+](=O)[O-])[nH]1 + [H], 117.2
C-H: O=[N+]([O-])c1c[c]c(B(O)O)[nH]1 + [H], 118.6
C-H: O=[N+]([O-])c1[c]cc(B(O)O)[nH]1 + [H], 121.5
C-B: O=[N+]([O-])c1cc[c][nH]1 + O[B]O, 129.4
B-O: O=[N+]([O-])c1ccc([B]O)[nH]1 + [OH], 149.3

OC([SiH3])Cc1ccc(F)cc1

C-C: O[CH][SiH3] + [CH2]c1ccc(F)cc1, 69.5
C-Si: O[CH]Cc1ccc(F)cc1 + [SiH3], 77.4
C-H: O[C]([SiH3])Cc1ccc(F)cc1 + [H], 88.9
C-H: OC([SiH3])[CH]c1ccc(F)cc1 + [H], 89.1
C-O: [OH] + Fc1ccc(C[CH][SiH3])cc1, 89.6
Si-H: OC([SiH2])Cc1ccc(F)cc1 + [H], 92.7
O-H: [O]C([SiH3])Cc1ccc(F)cc1 + [H], 97.2
C-C: [CH2]C(O)[SiH3] + Fc1cc[c]cc1, 102.4
C-H: OC([SiH3])Cc1[c]cc(F)cc1 + [H], 113.1
C-H: OC([SiH3])Cc1c[c]c(F)cc1 + [H], 115.2
C-F: OC([SiH3])Cc1cc[c]cc1 + [F], 126.5

COC(=O)c1ccc2nc(N(C)C)[nH]c2c1

C-N: C[N]c1nc2ccc(C(=O)OC)cc2[nH]1 + [CH3], 69.6
N-H: COC(=O)c1ccc2c(c1)[N]C(N(C)C)=N2 + [H], 84.3
C-O: [CH3] + CN(C)c1nc2ccc(C([O])=O)cc2[nH]1, 86.5
C-H: [CH2]N(C)c1nc2ccc(C(=O)OC)cc2[nH]1 + [H], 91.7
C-H: [CH2]OC(=O)c1ccc2nc(N(C)C)[nH]c2c1 + [H], 98.9
C-O: C[O] + CN(C)c1nc2ccc([C]=O)cc2[nH]1, 99.7
C-N: COC(=O)c1ccc2n[c][nH]c2c1 + C[N]C, 105.2
C-C: CO[C]=O + CN(C)c1nc2cc[c]cc2[nH]1, 110.1
C-H: COC(=O)c1[c]cc2nc(N(C)C)[nH]c2c1 + [H], 113.8
C-H: COC(=O)c1[c]c2[nH]c(N(C)C)nc2cc1 + [H], 114.5
C-H: COC(=O)c1c[c]c2nc(N(C)C)[nH]c2c1 + [H], 114.7

CS(=O)C1C=C1c1ccco1

C-S: [CH3] + O=[S]C1C=C1c1ccco1, 54.7
C-S: C[S]=O + [CH]1C=C1c1ccco1, 55.3
C-H: CS(=O)[C]1C=C1c1ccco1 + [H], 95.8
C-H: [CH2]S(=O)C1C=C1c1ccco1 + [H], 101.4
C-H: CS(=O)C1[C]=C1c1ccco1 + [H], 111.9
C-H: CS(=O)C1C=C1c1cc[c]o1 + [H], 119.7
C-H: CS(=O)C1C=C1c1c[c]co1 + [H], 120.3
C-H: CS(=O)C1C=C1c1[c]cco1 + [H], 121.0
C-C: CS(=O)C1[C]=C1 + [c]1ccco1, 128.3

CP(C)C=C[N+](=O)[O-]

C-P: [CH3] + C[P]C=C[N+](=O)[O-], 69.6
C-N: [CH]=CP(C)C + O=[N+][O-], 69.9
C-P: C[P]C + [CH]=C[N+](=O)[O-], 87.3
C-H: [CH2]P(C)C=C[N+](=O)[O-] + [H], 98.5
C-H: CP(C)[C]=C[N+](=O)[O-] + [H], 103.5
C-H: CP(C)C=[C][N+](=O)[O-] + [H], 114.6